**Calculated geometry and vibrations (isolated molecules, Å, at the energy minimum)**

C#C[P@H]C, C3H5P

Vibrational wavenumbers, cm⁻¹: 149, 183, 279, 391, 632, 638, 692, 699, 723, 891, 922, 1028, 1327, 1472, 1481, 2094, 2407, 3050, 3137, 3154, 3454
Zero-point energy: 172.3 kJ/mol
Entropy at 298.15 K (vibrations below 60 cm^-1 counted as 60): 307.3 J/(mol K)
Rotational constants (GHz): 14.335, 3.739, 3.090

9
C#C[P@H]C
C 1.1369 1.1540 -1.7449
C 0.2155 0.6890 -1.1116
P -1.1759 0.1733 -0.1484
C -0.3013 -0.5369 1.3087
H 1.9479 1.5506 -2.3046
H -1.4024 -1.0339 -0.8439
H 0.1191 0.2812 1.8898
H -1.0323 -1.0547 1.9279
H 0.4925 -1.2225 1.0272

CC(=O)Nc1cccc(O)c1, C8H9NO2

Vibrational wavenumbers, cm⁻¹: 25, 50, 78, 153, 230, 254, 308, 340, 376, 449, 459, 530, 534, 542, 600, 637, 677, 698, 778, 783, 874, 888, 966, 978, 979, 1014, 1033, 1058, 1106, 1175, 1202, 1209, 1272, 1304, 1348, 1372, 1404, 1474, 1489, 1498, 1536, 1577, 1659, 1665, 1760, 3053, 3126, 3170, 3175, 3199, 3219, 3226, 3638, 3836
Zero-point energy: 418.6 kJ/mol
Entropy at 298.15 K (vibrations below 60 cm^-1 counted as 60): 420.4 J/(mol K)
Rotational constants (GHz): 2.314, 0.680, 0.527

20
CC(=O)Nc1cccc(O)c1
C 2.2380 0.5018 -2.7531
C 1.2963 0.8203 -1.6156
O 0.9645 1.9586 -1.3474
N 0.8423 -0.2865 -0.9487
C -0.0639 -0.3603 0.1228
C -0.3746 -1.6319 0.6081
C -1.2554 -1.7659 1.6714
C -1.8356 -0.6523 2.2631
C -1.5186 0.6062 1.7678
O -2.1026 1.6799 2.3694
C -0.6389 0.7692 0.7020
H 2.8880 -0.3420 -2.5281
H 1.6556 0.2617 -3.6420
H 2.8371 1.3820 -2.9592
H 1.1980 -1.1709 -1.2657
H 0.0734 -2.5073 0.1564
H -1.4906 -2.7522 2.0450
H -2.5198 -0.7402 3.0932
H -1.7975 2.4804 1.9365
H -0.3957 1.7495 0.3239